Conformers, computed (gas phase, atoms numbered as in the SMILES, hydrogens last, from a machine-learned potential, ±0.4 kJ/mol)

**C[C@@H]1CC[C@@H](C)C1=O**

conformer,shape,energy above the lowest (kJ/mol)
1,differs in other angles,0.00
2,differs in other angles,7.34

**C[C@@H]1CC[C@H](C2CC2)C1=O**

conformer,shape,energy above the lowest (kJ/mol)
1,C4-C5-C6-C7 92°,0.00
2,C4-C5-C6-C7 -162°,0.02
3,C4-C5-C6-C7 -22°,1.02
4,C4-C5-C6-C7 31°,2.51
5,C4-C5-C6-C7 -161°,2.88

**C[C@@H]1CC[C@@H](N)C1=O**

conformer,shape,energy above the lowest (kJ/mol)
1,C4-C5-N6-H18 155°,0.00
2,C4-C5-N6-H18 58°,0.85
3,C4-C5-N6-H18 -70°,8.15
4,C4-C5-N6-H18 52°,10.55